Calculated positions (bohr), relaxed molecules. Atoms in the order of the SMILES, hydrogens last

FC(F)(F)O[C@@H](Br)CC1CC1:

19
FC(F)(F)O[C@@H](Br)CC1CC1
F -1.211 1.293 -6.880
C 0.356 0.344 -5.196
F 2.652 0.191 -6.210
F -0.370 -2.020 -4.672
O 0.284 1.834 -3.132
C 1.977 1.206 -1.163
Br 5.032 3.261 -1.432
C 0.677 1.697 1.327
C -1.514 -0.076 1.711
C -2.194 -0.853 4.351
C -0.981 -2.723 2.588
H 2.603 -0.741 -1.343
H 0.074 3.668 1.371
H 2.064 1.435 2.827
H -3.064 0.152 0.400
H -4.167 -1.103 4.796
H -1.055 -0.108 5.872
H -2.134 -4.235 1.849
H 0.967 -3.223 2.939

Bonds of each atom but hydrogen, with their lengths:
F1: C2 2.488
C2: F1 2.488, F3 2.515, F4 2.528, O5 2.547
F3: C2 2.515
F4: C2 2.528
O5: C2 2.547, C6 2.672
C6: O5 2.672, Br7 3.692, C8 2.852, H12 2.053
Br7: C6 3.692
C8: C6 2.852, C9 2.845, H13 2.062, H14 2.060
C9: C8 2.845, C10 2.835, C11 2.839, H15 2.043
C10: C9 2.835, C11 2.842, H16 2.038, H17 2.041
C11: C9 2.839, C10 2.842, H18 2.040, H19 2.042

C6 [C@@H]: H12, Br7, C8 clockwise seen from O5

C[Si](C)(C)/C=N\C(=O)COC(F)(F)F:

26
C[Si](C)(C)/C=N\C(=O)COC(F)(F)F
C -4.530 3.475 0.443
Si -1.945 1.614 1.944
C 1.208 2.789 0.907
C -2.229 1.620 5.451
C -2.452 -1.780 0.845
N -0.802 -3.471 0.355
C 1.768 -3.127 0.723
O 2.772 -3.123 2.778
C 3.351 -3.130 -1.663
O 1.953 -1.941 -3.647
C 2.970 -2.190 -5.953
F 5.323 -1.270 -6.073
F 1.548 -0.935 -7.572
F 3.097 -4.598 -6.701
H -6.385 2.741 0.962
H -4.448 5.447 1.037
H -4.381 3.431 -1.612
H 2.733 1.926 1.988
H 1.299 4.828 1.199
H 1.531 2.427 -1.095
H -4.057 0.893 6.062
H -0.756 0.449 6.288
H -2.034 3.538 6.189
H -4.402 -2.419 0.592
H 5.092 -2.106 -1.289
H 3.777 -5.085 -2.158

Bonds of each atom but hydrogen, with their lengths:
C1: Si2 3.521, H15 2.061, H16 2.061, H17 2.061
Si2: C1 3.521, C3 3.521, C4 3.518, C5 3.603
C3: Si2 3.521, H18 2.059, H19 2.062, H20 2.060
C4: Si2 3.518, H21 2.060, H22 2.059, H23 2.064
C5: Si2 3.603, N6 2.413, H24 2.068
N6: C5 2.413, C7 2.619
C7: N6 2.619, O8 2.287, C9 2.863
O8: C7 2.287
C9: C7 2.863, O10 2.703, H25 2.054, H26 2.061
O10: C9 2.703, C11 2.533
C11: O10 2.533, F12 2.529, F13 2.494, F14 2.525
F12: C11 2.529
F13: C11 2.494
F14: C11 2.525

Double bonds: C5=N6, C7=O8

C5=N6 Z: Si2 and C7 on the same side